A relaxed molecule, computed positions (Å). Atoms in no particular order

28
C13H14O
H 1.188 -0.587 -1.597
C -1.410 2.819 -1.623
C 0.128 -0.497 1.630
H 3.910 0.115 2.054
H -0.937 -0.655 1.518
C -0.422 -1.973 -1.050
C -0.682 0.392 -1.204
H -2.062 2.533 -2.447
H -0.129 -2.712 -0.306
H 0.019 -0.378 3.768
O 0.863 2.120 -1.494
H -0.210 -2.390 -2.034
C 2.308 -0.223 0.670
C 2.030 -0.120 3.062
C 0.664 -0.337 2.902
H -0.965 3.788 -1.826
H 2.449 0.006 4.050
C -1.918 -0.126 -1.229
C -0.310 1.803 -1.441
H -2.345 -1.816 0.017
C 2.850 -0.061 1.942
C 0.366 -0.649 -0.884
C 0.945 -0.450 0.499
H -2.520 -2.151 -1.691
C -1.916 -1.604 -0.967
H -2.822 0.443 -1.398
H -2.020 2.876 -0.722
H 2.946 -0.161 -0.202

Bonds of each atom but hydrogen, with their lengths:
C2: H8 1.089, H16 1.085, C19 1.508, H27 1.090
C3: H5 1.082, C15 1.390, C23 1.396
C6: H9 1.089, H12 1.090, C22 1.550, C25 1.541
C7: C18 1.340, C19 1.478, C22 1.511
O11: C19 1.216
C13: C21 1.392, C23 1.392, H28 1.082
C14: C15 1.392, H17 1.081, C21 1.389
C15: C3 1.390, H10 1.081, C14 1.392
C18: C7 1.340, C25 1.501, H26 1.081
C19: C2 1.508, C7 1.478, O11 1.216
C21: H4 1.080, C13 1.392, C14 1.389
C22: H1 1.090, C6 1.550, C7 1.511, C23 1.512
C23: C3 1.396, C13 1.392, C22 1.512
C25: C6 1.541, C18 1.501, H20 1.094, H24 1.090

Double bonds: C7=C18, O11=C19
Aromatic bonds: C3:C15, C3:C23, C13:C21, C13:C23, C14:C15, C14:C21

SMILES: CC(=O)C1=CCC[C@@H]1c1ccccc1

Atoms in the order of the SMILES: C2, C19, O11, C7, C18, C25, C6, C22, C23, C13, C21, C14, C15, C3